**Electron affinities of radicals (computed, gas phase, 298.15 K, from a machine-learned potential, ±0.5 kcal/mol)**

| radical | anion | electron affinity (kcal/mol) |
| --- | --- | --- |
| CC(=O)C(O)C1CC(C)(S)Nc2nc(N[O])[nH]c21 | CC(=O)C(O)C1CC(C)(S)Nc2nc(N[O-])[nH]c21 | 33.8 |
| CC(=O)C(O)C1CC(C)(S)[N]c2nc(NO)[nH]c21 | CC(=O)C(O)C1CC(C)(S)[N-]c2nc(NO)[nH]c21 | 39.0 |
| [CH2]C(=O)C=COC | [CH2-]C(=O)C=COC | 43.4 |
| CC(=O)C(O)C1CC(C)(S)Nc2nc([N]O)[nH]c21 | CC(=O)C(O)C1CC(C)(S)Nc2nc([N-]O)[nH]c21 | 43.7 |
| [CH2]C(=O)OC1CCCC(O)C1 | [CH2-]C(=O)OC1CCCC(O)C1 | 43.8 |
| [CH2]S(=O)CC(OC)(OC)C1CO1 | [CH2-]S(=O)CC(OC)(OC)C1CO1 | 45.4 |
| COC([CH]S(C)=O)(OC)C1CO1 | COC([CH-]S(C)=O)(OC)C1CO1 | 46.7 |
| CC(=O)C(O)C1CC(C)(S)NC2=C1[N]C(NO)=N2 | CC(=O)C(O)C1CC(C)(S)Nc2nc(NO)[n-]c21 | 50.2 |
| CC(=O)OC1CCCC([O])C1 | CC(=O)OC1CCCC([O-])C1 | 51.3 |
| CC(=O)C(O)C1CC(C)([S])Nc2nc(NO)[nH]c21 | CC(=O)C(O)C1CC(C)([S-])Nc2nc(NO)[nH]c21 | 55.4 |
| O=COC[CH]C(=O)O | O=COC[CH-]C(=O)O | 57.5 |
| [CH2]C(=O)C(O)C1CC(C)(S)Nc2nc(NO)[nH]c21 | [CH2-]C(=O)C(O)C1CC(C)(S)Nc2nc(NO)[nH]c21 | 67.9 |
| N#C[CH]c1cc(=O)c2ccccc2o1 | N#C[CH-]c1cc(=O)c2ccccc2o1 | 69.0 |
| CSc1cc([O])ccn1 | CSc1cc([O-])ccn1 | 71.9 |
| [O]C(=O)CCOC=O | O=COCCC(=O)[O-] | 86.9 |